Computed bond dissociation enthalpy by substituent (gas phase, 298.15 K, ±2 kJ/mol):

substituent	molecule	product	bond dissociation enthalpy (kJ/mol)
amino	Nc1cccc(NC(=O)CCO)c1	Nc1c[c]cc(NC(=O)CCO)c1 + [H]	471.8
acetyl	CC(=O)c1cccc(NC(=O)CCO)c1	CC(=O)c1c[c]cc(NC(=O)CCO)c1 + [H]	472.4
fluoro	O=C(CCO)Nc1cccc(F)c1	O=C(CCO)Nc1c[c]cc(F)c1 + [H]	474.0
cyclopropyl	O=C(CCO)Nc1cccc(C2CC2)c1	O=C(CCO)Nc1c[c]cc(C2CC2)c1 + [H]	470.8
acetoxy	CC(=O)Oc1cccc(NC(=O)CCO)c1	CC(=O)Oc1c[c]cc(NC(=O)CCO)c1 + [H]	473.0
aminomethyl	NCc1cccc(NC(=O)CCO)c1	NCc1c[c]cc(NC(=O)CCO)c1 + [H]	471.2
methylthio	CSc1cccc(NC(=O)CCO)c1	CSc1c[c]cc(NC(=O)CCO)c1 + [H]	472.1
bromo	O=C(CCO)Nc1cccc(Br)c1	O=C(CCO)Nc1c[c]cc(Br)c1 + [H]	472.0